# Bond dissociation enthalpy by substituent, computed (isolated molecules, 298.15 K, ±0.5 kcal/mol)

substituent	molecule	product	bond dissociation enthalpy (kcal/mol)
mercapto	S=C(S)CCc1ccccc1	S=[C]S + [CH2]Cc1ccccc1	82.0
dimethylamino	CN(C)C(=S)CCc1ccccc1	CN(C)[C]=S + [CH2]Cc1ccccc1	83.7
cyclopropyl	S=C(CCc1ccccc1)C1CC1	S=[C]C1CC1 + [CH2]Cc1ccccc1	85.2
H	S=CCCc1ccccc1	[CH]=S + [CH2]Cc1ccccc1	85.3
bromo	S=C(Br)CCc1ccccc1	S=[C]Br + [CH2]Cc1ccccc1	86.5
carboxymethyl	O=C(O)CC(=S)CCc1ccccc1	O=C(O)C[C]=S + [CH2]Cc1ccccc1	87.9
methoxy	COC(=S)CCc1ccccc1	CO[C]=S + [CH2]Cc1ccccc1	91.0